Computed enthalpies of homolysis (isolated molecules, 298.15 K, some bonds left out, ±0.02 eV)

**CP(C)COB(O)O**

bond	radicals formed	enthalpy of homolysis (eV)
C-P	C[P]C + [CH2]OB(O)O	3.031
C-P	methyl radical ([CH3]) + C[P]COB(O)O	3.291
C-O	[CH2]P(C)C + [O]B(O)O	3.909
C-H	CP(C)[CH]OB(O)O + hydrogen atom ([H])	4.083
C-H	[CH2]P(C)COB(O)O + hydrogen atom ([H])	4.288
O-H	CP(C)COB([O])O + hydrogen atom ([H])	5.193
B-O	CP(C)C[O] + O[B]O	5.566
B-O	CP(C)CO[B]O + hydroxyl radical ([OH])	6.418

**CCCN=CCC(C)C**

bond	radicals formed	enthalpy of homolysis (eV)
C-N	[CH2]CC + CC(C)CC=[N]	3.253
C-C	[CH2]C=NCCC + isopropyl radical (C[CH]C)	3.325
C-C	ethyl radical ([CH2]C) + [CH2]N=CCC(C)C	3.390
C-H	CC[CH]N=CCC(C)C + hydrogen atom ([H])	3.746
C-H	CCCN=C[CH]C(C)C + hydrogen atom ([H])	3.812
C-C	C[CH]CC=NCCC + methyl radical ([CH3])	3.843
C-C	[CH]=NCCC + [CH2]C(C)C	3.902
C-C	methyl radical ([CH3]) + [CH2]CN=CCC(C)C	3.907
C-H	CCCN=[C]CC(C)C + hydrogen atom ([H])	4.185
C-H	CCCN=CC[C](C)C + hydrogen atom ([H])	4.203
C-H	C[CH]CN=CCC(C)C + hydrogen atom ([H])	4.311
C-H	[CH2]CCN=CCC(C)C + hydrogen atom ([H])	4.401
C-H	[CH2]C(C)CC=NCCC + hydrogen atom ([H])	4.410

**CC(=O)ONCO**

bond	radicals formed	enthalpy of homolysis (eV)
N-O	CC([O])=O + [NH]CO	2.485
C-O	acetyl radical (C[C]=O) + [O]NCO	3.048
C-N	CC(=O)O[NH] + [CH2]O	3.329
N-H	CC(=O)O[N]CO + hydrogen atom ([H])	3.941
C-C	methyl radical ([CH3]) + O=[C]ONCO	4.101
C-O	[CH2]NOC(C)=O + hydroxyl radical ([OH])	4.115
C-H	[CH2]C(=O)ONCO + hydrogen atom ([H])	4.285
O-H	CC(=O)ONC[O] + hydrogen atom ([H])	4.625